A relaxed molecule: calculated positions (Å); atoms in the order of the SMILES, hydrogens last

# CC(C)/C=C/[C@H]1C[C@H]1CN

27
CC(C)/C=C/[C@H]1C[C@H]1CN
C 2.337 1.775 1.080
C 1.505 1.695 -0.199
C 1.435 3.065 -0.870
C 0.129 1.182 0.097
C -0.394 0.062 -0.410
C -1.752 -0.427 -0.118
C -2.493 -1.254 -1.144
C -2.019 -1.902 0.118
C -0.882 -2.884 0.097
N -0.162 -2.824 1.366
H 1.871 2.454 1.796
H 2.427 0.798 1.554
H 3.340 2.148 0.869
H 1.986 0.994 -0.886
H 2.435 3.440 -1.095
H 0.948 3.787 -0.212
H 0.866 3.018 -1.798
H -0.473 1.787 0.773
H 0.212 -0.530 -1.090
H -2.354 0.249 0.474
H -1.954 -1.487 -2.052
H -3.550 -1.077 -1.274
H -2.768 -2.109 0.870
H -1.281 -3.892 -0.023
H -0.250 -2.688 -0.778
H 0.231 -1.898 1.485
H 0.610 -3.477 1.370

Double bond: C4=C5